# Reaction thermochemistry, calculated (isolated molecules, 298.15 K, machine-learned potential, ±0.5 kcal/mol)

reaction	reaction enthalpy (kcal/mol)	ΔG (kcal/mol)
O=CC(=O)O + CN → CN=CC(=O)O + O	-10.6	-9.3
O=CC(=O)O + CO → COC(=O)C=O + O	-4.2	-3.6
O=CC(=O)O + OO → O=C(O)C(=O)O + O	-87.8	-85.8
O=CC(=O)O + [H][H] → O=C(O)CO	-25.1	-16.7